**Computed conformers (gas phase, atoms numbered as in the SMILES, hydrogens last, ±0.1 kcal/mol)**

**CC(=O)N/C=C\C=C\c1ccc(C)cc1**

conformer	shape	energy above the lowest (kcal/mol)
1	C1-C2-N4-C5 177°; C2-N4-C5-C6 180°; C5-C6-C7-C8 179°; C7-C8-C9-C10 177°	0.00
2	C1-C2-N4-C5 -180°; C2-N4-C5-C6 -179°; C5-C6-C7-C8 -178°; C7-C8-C9-C10 12°	0.05
3	C1-C2-N4-C5 1°; C2-N4-C5-C6 -178°; C5-C6-C7-C8 -180°; C7-C8-C9-C10 4°	1.15
4	C1-C2-N4-C5 0°; C2-N4-C5-C6 -177°; C5-C6-C7-C8 -179°; C7-C8-C9-C10 5°	1.18
5	C1-C2-N4-C5 173°; C2-N4-C5-C6 -176°; C5-C6-C7-C8 -38°; C7-C8-C9-C10 -17°	1.68

**C#Cc1ccc([C@H](C)[C@H]2C[C@@H](SC)CCN2)nc1/C=N/O**

conformer	shape	energy above the lowest (kcal/mol)
1	C5-C6-C7-C8 -119°; C6-C7-C9-C10 175°; C10-C11-S12-C13 -173°; N17-C18-C19-N20 180°; C19-N20-O21-H42 180°; C7 on C9 equatorial; S12 on C11 equatorial	0.00
2	C5-C6-C7-C8 -117°; C6-C7-C9-C10 175°; C10-C11-S12-C13 63°; N17-C18-C19-N20 -179°; C19-N20-O21-H42 180°; C7 on C9 equatorial; S12 on C11 equatorial	0.65
3	C5-C6-C7-C8 -150°; C6-C7-C9-C10 67°; C10-C11-S12-C13 57°; N17-C18-C19-N20 4°; C19-N20-O21-H42 -180°; C7 on C9 equatorial; S12 on C11 equatorial	1.07
4	C5-C6-C7-C8 -92°; C6-C7-C9-C10 84°; C10-C11-S12-C13 -172°; N17-C18-C19-N20 179°; C19-N20-O21-H42 -180°; C7 on C9 equatorial; S12 on C11 equatorial	2.06
5	C5-C6-C7-C8 -120°; C6-C7-C9-C10 176°; C10-C11-S12-C13 -162°; N17-C18-C19-N20 -179°; C19-N20-O21-H42 -180°; C7 on C9 axial; S12 on C11 axial	2.71

**C#Cc1ccc([C@H](C)[C@H]2C[C@@H](SC)CCN2)nc1/C=N\O**

conformer	shape	energy above the lowest (kcal/mol)
1	C5-C6-C7-C8 28°; C6-C7-C9-C10 -71°; C10-C11-S12-C13 53°; N17-C18-C19-N20 -5°; C19-N20-O21-H42 3°; C7 on C9 equatorial; S12 on C11 equatorial; hydrogen bond O21-H···N17 1.72 Å	0.00
2	C5-C6-C7-C8 -116°; C6-C7-C9-C10 179°; C10-C11-S12-C13 -172°; N17-C18-C19-N20 1°; C19-N20-O21-H42 0°; C7 on C9 equatorial; S12 on C11 equatorial; hydrogen bond O21-H···N17 1.72 Å	0.08
3	C5-C6-C7-C8 -127°; C6-C7-C9-C10 -56°; C10-C11-S12-C13 -171°; N17-C18-C19-N20 -1°; C19-N20-O21-H42 -1°; C7 on C9 equatorial; S12 on C11 equatorial; hydrogen bond O21-H···N17 1.73 Å	0.16
4	C5-C6-C7-C8 -107°; C6-C7-C9-C10 -167°; C10-C11-S12-C13 -166°; N17-C18-C19-N20 1°; C19-N20-O21-H42 -1°; hydrogen bond O21-H···N17 1.72 Å	4.49
5	C5-C6-C7-C8 41°; C6-C7-C9-C10 -53°; C10-C11-S12-C13 -54°; N17-C18-C19-N20 -5°; C19-N20-O21-H42 3°; hydrogen bond O21-H···N17 1.71 Å	4.70

**F[C@H](COc1ccccc1)c1ccccc1**

conformer	shape	energy above the lowest (kcal/mol)
1	F1-C2-C3-O4 67°; C2-C3-O4-C5 179°; C3-O4-C5-C6 0°; F1-C2-C11-C12 27°	0.00
2	F1-C2-C3-O4 173°; C2-C3-O4-C5 179°; C3-O4-C5-C6 -178°; F1-C2-C11-C12 -152°	0.28
3	F1-C2-C3-O4 67°; C2-C3-O4-C5 78°; C3-O4-C5-C6 6°; F1-C2-C11-C12 -146°	0.74
4	F1-C2-C3-O4 -68°; C2-C3-O4-C5 -179°; C3-O4-C5-C6 1°; F1-C2-C11-C12 -159°	0.92
5	F1-C2-C3-O4 175°; C2-C3-O4-C5 -79°; C3-O4-C5-C6 177°; F1-C2-C11-C12 33°	0.93